## Electron affinities of radicals, computed (gas phase, 298.15 K, machine-learned potential, ±0.02 eV)

radical	anion	electron affinity (eV)
C=C[N]C(O)C(=O)O	C=C[N-]C(O)C(=O)O	2.380
C=CN[C](O)C(=O)O	C=CN[C-](O)C(=O)O	1.134
C=C[N]C(S)C(=O)O	C=C[N-]C(S)C(=O)O	2.421
C=CN[C](S)C(=O)O	C=CN[C-](S)C(=O)O	1.601
C=CNC([S])C(=O)O	C=CNC([S-])C(=O)O	3.168
CC#C[C](NC)C(=O)O	CC#C[C-](NC)C(=O)O	1.331
CC#C[C](Nc1ccc(F)cc1)C(=O)O	CC#C[C-](Nc1ccc(F)cc1)C(=O)O	1.772
CC#CC([N]c1ccc(F)cc1)C(=O)O	CC#CC([N-]c1ccc(F)cc1)C(=O)O	2.662
CC#C[N]C(C(=O)O)S(C)=O	CC#C[N-]C(C(=O)O)S(C)=O	2.678
CC#CN[C](C(=O)O)S(C)=O	CC#CN[C-](C(=O)O)S(C)=O	2.199
CC#CNC(C([O])=O)S(C)=O	CC#CNC(C(=O)[O-])S(C)=O	4.398
CC#C[N]C(C(=O)O)[N+](=O)[O-]	CC#C[N-]C(C(=O)O)[N+](=O)[O-]	3.191
CC#CNC(C([O])=O)[N+](=O)[O-]	CC#CNC(C(=O)[O-])[N+](=O)[O-]	4.605